Calculated positions (nm), molecules relaxed and distorted. Atoms in the order of the SMILES, hydrogens last

# COC(=O)C(=O)C(F)F

639.5 kJ/mol higher:
{"atoms": ["C", "O", "C", "O", "C", "O", "C", "F", "F", "H", "H", "H", "H"],
 "positions": [[0.1935, -0.0096, 0.1581], [0.1476, 0.0198, 0.0607], [0.0219, -0.0208, -0.0036], [-0.0612, -0.0675, 0.0905], [-0.0302, 0.0149, -0.1254], [0.0439, 0.0467, -0.2307], [-0.1995, 0.0248, -0.1275], [-0.2214, 0.1336, -0.0582], [-0.2259, 0.0671, -0.2571], [0.1171, 0.0133, 0.2357], [0.1941, -0.1273, 0.2011], [0.2943, 0.0245, 0.1751], [-0.2565, -0.0839, -0.1002]]}

Relaxed:
{"atoms": ["C", "O", "C", "O", "C", "O", "C", "F", "F", "H", "H", "H", "H"],
 "positions": [[0.1878, -0.0179, 0.1661], [0.1359, 0.0208, 0.0376], [0.0136, -0.0226, 0.0133], [-0.0544, -0.09, 0.0864], [-0.0367, 0.0183, -0.1249], [0.0353, 0.0402, -0.218], [-0.1897, 0.0233, -0.1345], [-0.2315, 0.1216, -0.0506], [-0.2258, 0.0557, -0.2593], [0.1224, 0.0187, 0.2447], [0.1949, -0.126, 0.1721], [0.2856, 0.0279, 0.1723], [-0.2372, -0.0701, -0.1052]]}

# CC[C@H]1CCC[C@@H]1OS(=O)(=O)O

Relaxed:
{"atoms": ["C", "C", "C", "C", "C", "C", "C", "O", "S", "O", "O", "O", "H", "H", "H", "H", "H", "H", "H", "H", "H", "H", "H", "H", "H", "H"],
 "positions": [[0.1886, -0.135, -0.1987], [0.0691, -0.0474, -0.1643], [0.0506, -0.0311, -0.0139], [0.1699, 0.0376, 0.0562], [0.1074, 0.1308, 0.16], [-0.0167, 0.1813, 0.0868], [-0.0714, 0.0562, 0.0208], [-0.1541, -0.0097, 0.1232], [-0.2639, -0.1082, 0.0733], [-0.3177, -0.1683, 0.1892], [-0.2164, -0.1828, -0.0371], [-0.3723, -0.0101, 0.0124], [0.2816, -0.092, -0.1614], [0.1774, -0.2339, -0.1542], [0.1984, -0.1476, -0.3064], [-0.0218, -0.0909, -0.2061], [0.0814, 0.0515, -0.2096], [0.0339, -0.1299, 0.0292], [0.2395, -0.034, 0.0996], [0.2253, 0.097, -0.0168], [0.174, 0.2109, 0.1914], [0.0775, 0.0749, 0.2487], [0.0129, 0.251, 0.008], [-0.0908, 0.2303, 0.1497], [-0.1357, 0.0762, -0.0649], [-0.4268, 0.0229, 0.0849]]}

229.2 kJ/mol higher:
{"atoms": ["C", "C", "C", "C", "C", "C", "C", "O", "S", "O", "O", "O", "H", "H", "H", "H", "H", "H", "H", "H", "H", "H", "H", "H", "H", "H"],
 "positions": [[0.1886, -0.135, -0.1987], [0.0691, -0.0474, -0.1643], [0.0506, -0.0311, -0.0139], [0.1699, 0.0376, 0.0562], [0.1074, 0.1308, 0.16], [-0.0167, 0.1813, 0.0868], [-0.0714, 0.0562, 0.0208], [-0.1789, -0.0294, 0.154], [-0.2639, -0.1082, 0.0733], [-0.3177, -0.1683, 0.1892], [-0.2164, -0.1828, -0.0371], [-0.3723, -0.0101, 0.0124], [0.2816, -0.092, -0.1614], [0.1774, -0.2339, -0.1542], [0.1984, -0.1476, -0.3064], [-0.0218, -0.0909, -0.2061], [0.0814, 0.0515, -0.2096], [0.0339, -0.1299, 0.0292], [0.2395, -0.034, 0.0996], [0.2253, 0.097, -0.0168], [0.174, 0.2109, 0.1914], [0.0775, 0.0749, 0.2487], [0.0129, 0.251, 0.008], [-0.0908, 0.2303, 0.1497], [-0.1357, 0.0762, -0.0649], [-0.4268, 0.0229, 0.0849]]}

# NCCC(=O)/C=C(\O)c1ccc(C(F)(F)F)cc1

924.7 kJ/mol higher:
{"atoms": ["N", "C", "C", "C", "O", "C", "C", "O", "C", "C", "C", "C", "C", "F", "F", "F", "C", "C", "H", "H", "H", "H", "H", "H", "H", "H", "H", "H", "H", "H"],
 "positions": [[0.0538, 0.5171, 0.1435], [-0.0081, 0.4393, 0.2342], [-0.09, 0.3157, 0.1598], [0.0237, 0.208, 0.1355], [0.1442, 0.2366, 0.1709], [-0.0172, 0.1016, 0.0435], [0.0799, -0.0179, 0.0294], [0.2031, 0.0013, 0.062], [0.0294, -0.1195, -0.0499], [0.1135, -0.2313, -0.0513], [0.0966, -0.353, -0.1283], [-0.0401, -0.3698, -0.1878], [-0.0485, -0.5082, -0.2476], [-0.0265, -0.6082, -0.1976], [-0.1766, -0.5115, -0.299], [0.0232, -0.5055, -0.3667], [-0.1227, -0.2497, -0.1922], [-0.0961, -0.1448, -0.129], [0.1516, 0.4584, 0.1429], [0.075, 0.6074, 0.1805], [0.0107, 0.4151, 0.3409], [-0.1161, 0.503, 0.2716], [-0.1173, 0.3357, 0.0816], [-0.1588, 0.2785, 0.2457], [-0.1067, 0.0896, 0.0218], [0.2044, 0.0914, 0.1184], [0.2122, -0.2362, 0.0013], [0.1729, -0.4411, -0.1213], [-0.1997, -0.2597, -0.2435], [-0.1484, -0.0621, -0.1491]]}

Relaxed:
{"atoms": ["N", "C", "C", "C", "O", "C", "C", "O", "C", "C", "C", "C", "C", "F", "F", "F", "C", "C", "H", "H", "H", "H", "H", "H", "H", "H", "H", "H", "H", "H"],
 "positions": [[0.0571, 0.5086, 0.1465], [-0.0309, 0.4342, 0.2362], [-0.0863, 0.3122, 0.165], [0.0186, 0.2092, 0.1318], [0.136, 0.2245, 0.169], [-0.0228, 0.0928, 0.057], [0.0669, -0.0046, 0.0239], [0.1944, 0.0029, 0.0597], [0.0327, -0.1268, -0.0513], [0.1213, -0.2348, -0.0495], [0.0904, -0.3516, -0.1174], [-0.0288, -0.3608, -0.1886], [-0.0586, -0.487, -0.2641], [-0.0335, -0.5956, -0.1901], [-0.1862, -0.4938, -0.3029], [0.0167, -0.4973, -0.3745], [-0.1169, -0.2535, -0.1925], [-0.086, -0.1368, -0.124], [0.1444, 0.4586, 0.1372], [0.0789, 0.5989, 0.1861], [0.0182, 0.4024, 0.3287], [-0.1141, 0.4988, 0.2636], [-0.1347, 0.3424, 0.0719], [-0.1625, 0.2627, 0.2258], [-0.1264, 0.0829, 0.0293], [0.2034, 0.0879, 0.1104], [0.2133, -0.2265, 0.0062], [0.1584, -0.4356, -0.115], [-0.2087, -0.2609, -0.2487], [-0.1541, -0.0532, -0.129]]}

# OC/C=C/Br

Relaxed:
{"atoms": ["O", "C", "C", "C", "Br", "H", "H", "H", "H", "H"],
 "positions": [[-0.1918, 0.0555, 0.0385], [-0.0991, -0.0265, -0.031], [0.0325, -0.0338, 0.04], [0.1451, 0.0058, -0.0182], [0.3125, 0.0, 0.0674], [-0.152, 0.1421, 0.0496], [-0.1453, -0.125, -0.0352], [-0.0844, 0.0084, -0.1336], [0.0325, -0.0702, 0.1419], [0.15, 0.0436, -0.1193]]}

61.5 kJ/mol higher:
{"atoms": ["O", "C", "C", "C", "Br", "H", "H", "H", "H", "H"],
 "positions": [[-0.1887, 0.0549, 0.0388], [-0.1071, -0.0284, -0.0223], [0.0338, -0.0427, 0.0474], [0.1441, -0.0001, -0.0159], [0.3143, 0.0068, 0.0693], [-0.1505, 0.1418, 0.053], [-0.154, -0.1354, -0.0295], [-0.085, 0.0092, -0.1341], [0.0228, -0.0768, 0.1453], [0.1531, 0.0354, -0.1208]]}